Calculated conformers (isolated molecules, atoms numbered as in the SMILES, hydrogens last, machine-learned potential, ±0.4 kJ/mol)

NC(=O)[C@@H](c1cccc(CO)n1)[C@]12CCCC[C@H]1CCCN2

conformer	shape	ΔE (kJ/mol)
1	H23-N1-C2-O3 168°; N1-C2-C4-C5 -85°; C2-C4-C5-C6 -105°; C8-C9-C10-O11 179°; C9-C10-O11-H31 -11°; C4 on C13 axial; N22 on C13 equatorial; C19 on C18 axial; C4 on C13 equatorial; C14 on C13 axial; C17 on C18 equatorial; hydrogen bond N1-H···N22 1.99 Å; hydrogen bond O11-H···N12 2.00 Å; hydrogen bond N22-H···N12 2.20 Å	0.00
2	H23-N1-C2-O3 -12°; N1-C2-C4-C5 -37°; C2-C4-C5-C6 82°; C8-C9-C10-O11 176°; C9-C10-O11-H31 5°; C4 on C13 axial; N22 on C13 equatorial; C19 on C18 axial; C4 on C13 equatorial; C14 on C13 axial; C17 on C18 equatorial; hydrogen bond O11-H···N12 1.98 Å	19.95
3	H23-N1-C2-O3 -11°; N1-C2-C4-C5 155°; C2-C4-C5-C6 37°; C8-C9-C10-O11 175°; C9-C10-O11-H31 8°; hydrogen bond N1-H···N22 2.08 Å; hydrogen bond O11-H···N12 1.96 Å	30.84
4	H23-N1-C2-O3 15°; N1-C2-C4-C5 79°; C2-C4-C5-C6 -145°; C8-C9-C10-O11 19°; C9-C10-O11-H31 71°; C4 on C13 axial; N22 on C13 equatorial; C19 on C18 axial; C4 on C13 equatorial; C14 on C13 axial; C17 on C18 equatorial; hydrogen bond N22-H···O3 2.16 Å	33.16
5	H23-N1-C2-O3 7°; N1-C2-C4-C5 94°; C2-C4-C5-C6 43°; C8-C9-C10-O11 -180°; C9-C10-O11-H31 -1°; hydrogen bond O11-H···N12 1.97 Å	36.14

NC(=O)[C@@H](n1cnnn1)[C@@]12CCCCNC[C@@H]1CSCC2

conformer	shape	ΔE (kJ/mol)
1	H22-N1-C2-O3 174°; N1-C2-C4-N5 143°; C2-C4-N5-C6 49°; C2-C4-C10-C11 -58°; C4 on C10 axial; C11 on C10 equatorial; C16 on C17 axial	0.00
2	H22-N1-C2-O3 6°; N1-C2-C4-N5 146°; C2-C4-N5-C6 50°; C2-C4-C10-C11 -56°; C4 on C10 axial; C11 on C10 equatorial; C16 on C17 axial	0.57
3	H22-N1-C2-O3 3°; N1-C2-C4-N5 144°; C2-C4-N5-C6 49°; C2-C4-C10-C11 -56°; C4 on C10 axial; C11 on C10 equatorial; C16 on C17 axial	2.73
4	H22-N1-C2-O3 0°; N1-C2-C4-N5 132°; C2-C4-N5-C6 44°; C2-C4-C10-C11 -58°; C4 on C10 axial; C11 on C10 equatorial; C16 on C17 axial	5.23